**Bond dissociation enthalpy by substituent, calculated (gas phase, 298.15 K, from a machine-learned potential, ±0.03 eV)**

substituent	molecule	product	bond dissociation enthalpy (eV)
4-aminophenyl	N#CC(Cc1ccc(N)cc1)c1ccc(F)cc1	N#CC([CH]c1ccc(N)cc1)c1ccc(F)cc1 + [H]	3.889
4-methylphenyl	Cc1ccc(CC(C#N)c2ccc(F)cc2)cc1	Cc1ccc([CH]C(C#N)c2ccc(F)cc2)cc1 + [H]	3.932
formyl	N#CC(CC=O)c1ccc(F)cc1	N#CC([CH]C=O)c1ccc(F)cc1 + [H]	3.994
dimethylamino	CN(C)CC(C#N)c1ccc(F)cc1	CN(C)[CH]C(C#N)c1ccc(F)cc1 + [H]	3.997
ethyl	CCCC(C#N)c1ccc(F)cc1	CC[CH]C(C#N)c1ccc(F)cc1 + [H]	4.362
H	CC(C#N)c1ccc(F)cc1	[CH2]C(C#N)c1ccc(F)cc1 + [H]	4.492

substituent	molecule	product	bond dissociation enthalpy (eV)
vinyl	C=Cc1cccc(NC(=O)CO)c1	C=Cc1[c]ccc(NC(=O)CO)c1 + [H]	4.905
methyl	Cc1cccc(NC(=O)CO)c1	Cc1[c]ccc(NC(=O)CO)c1 + [H]	4.920
hydroxymethyl	O=C(CO)Nc1cccc(CO)c1	O=C(CO)Nc1cc[c]c(CO)c1 + [H]	4.923
benzyl	O=C(CO)Nc1cccc(Cc2ccccc2)c1	O=C(CO)Nc1cc[c]c(Cc2ccccc2)c1 + [H]	4.925
acetamido	CC(=O)Nc1cccc(NC(=O)CO)c1	CC(=O)Nc1[c]ccc(NC(=O)CO)c1 + [H]	4.936
methylthio	CSc1cccc(NC(=O)CO)c1	CSc1[c]ccc(NC(=O)CO)c1 + [H]	4.944
mercapto	O=C(CO)Nc1cccc(S)c1	O=C(CO)Nc1cc[c]c(S)c1 + [H]	4.948
carboxy	O=C(CO)Nc1cccc(C(=O)O)c1	O=C(CO)Nc1cc[c]c(C(=O)O)c1 + [H]	4.957
bromo	O=C(CO)Nc1cccc(Br)c1	O=C(CO)Nc1cc[c]c(Br)c1 + [H]	4.975
trifluoromethyl	O=C(CO)Nc1cccc(C(F)(F)F)c1	O=C(CO)Nc1cc[c]c(C(F)(F)F)c1 + [H]	4.981
chloro	O=C(CO)Nc1cccc(Cl)c1	O=C(CO)Nc1cc[c]c(Cl)c1 + [H]	4.993
fluoro	O=C(CO)Nc1cccc(F)c1	O=C(CO)Nc1cc[c]c(F)c1 + [H]	5.025